Calculated effects of one substituent (gas phase, 298.15 K, machine-learned potential, ±2 kJ/mol)

Bond dissociation enthalpy:

substituent	molecule	product	bond dissociation enthalpy (kJ/mol)
H	c1ccc(Cc2ccc3ccccc3n2)cc1	[c]1cc2ccccc2nc1Cc1ccccc1 + [H]	473.2
methyl	Cc1ccc2ccc(Cc3ccccc3)nc2c1	Cc1ccc2c[c]c(Cc3ccccc3)nc2c1 + [H]	473.3
amino	Nc1ccc2ccc(Cc3ccccc3)nc2c1	Nc1ccc2c[c]c(Cc3ccccc3)nc2c1 + [H]	474.2
chloro	Clc1ccc2ccc(Cc3ccccc3)nc2c1	Clc1ccc2c[c]c(Cc3ccccc3)nc2c1 + [H]	474.2
mercapto	Sc1ccc2ccc(Cc3ccccc3)nc2c1	Sc1ccc2c[c]c(Cc3ccccc3)nc2c1 + [H]	474.2
bromo	Brc1ccc2ccc(Cc3ccccc3)nc2c1	Brc1ccc2c[c]c(Cc3ccccc3)nc2c1 + [H]	474.2
fluoro	Fc1ccc2ccc(Cc3ccccc3)nc2c1	Fc1ccc2c[c]c(Cc3ccccc3)nc2c1 + [H]	474.4
hydroxy	Oc1ccc2ccc(Cc3ccccc3)nc2c1	Oc1ccc2c[c]c(Cc3ccccc3)nc2c1 + [H]	474.5

substituent	molecule	product	bond dissociation enthalpy (kJ/mol)
aminomethyl	2-aminomethylpyridine, NCc1ccccn1	NCc1cc[c]cn1 + [H]	474.1
isopropyl	2-isopropylpyridine, CC(C)c1ccccn1	CC(C)c1cc[c]cn1 + [H]	474.7
trifluoromethyl	2-trifluoromethylpyridine, FC(F)(F)c1ccccn1	FC(F)(F)c1cc[c]cn1 + [H]	476.4
carboxy	2-carboxypyridine, O=C(O)c1ccccn1	O=C(O)c1cc[c]cn1 + [H]	477.7
chloro	2-chloropyridine, Clc1ccccn1	Clc1cc[c]cn1 + [H]	478.1
acetamido	2-acetamidopyridine, CC(=O)Nc1ccccn1	CC(=O)Nc1cc[c]cn1 + [H]	478.5
dimethylamino	2-dimethylaminopyridine, CN(C)c1ccccn1	CN(C)c1cc[c]cn1 + [H]	479.3
hydroxy	2-hydroxypyridine, Oc1ccccn1	Oc1cc[c]cn1 + [H]	480.1

Hydrolysis of the C(=O)-O bond with O:

substituent	molecule	product	reaction enthalpy (kJ/mol)
H	CCOC(=O)NC	CCO + CNC(=O)O	16.6
ethyl	CCCNC(=O)OCC	CCCNC(=O)O + CCO	16.7
formyl	CCOC(=O)NCC=O	CCO + O=CCNC(=O)O	17.3
acetamido	CCOC(=O)NCNC(C)=O	CC(=O)NCNC(=O)O + CCO	17.8
methylthio	CCOC(=O)NCSC	CCO + CSCNC(=O)O	18.2
mercapto	CCOC(=O)NCS	CCO + O=C(O)NCS	18.5
fluoro	CCOC(=O)NCF	CCO + O=C(O)NCF	19.0
cyano	CCOC(=O)NCC#N	CCO + N#CCNC(=O)O	19.6